**Conformers, computed (gas phase, atoms numbered as in the SMILES, hydrogens last, machine-learned potential, ±0.4 kJ/mol)**

**C=C(C)C[C@H](CC=O)B(O)O**

conformer: shape | ΔE (kJ/mol)
- 1: C1-C2-C4-C5 -122°; C2-C4-C5-C6 -175°; C4-C5-C6-C7 -73°; C5-C6-C7-O8 -5°; C4-C5-B9-O10 164° | 0.0
- 2: C1-C2-C4-C5 -117°; C2-C4-C5-C6 -158°; C4-C5-C6-C7 -75°; C5-C6-C7-O8 -13°; C4-C5-B9-O10 -11° | 26.2
- 3: C1-C2-C4-C5 -115°; C2-C4-C5-C6 178°; C4-C5-C6-C7 177°; C5-C6-C7-O8 -122°; C4-C5-B9-O10 73° | 27.5
- 4: C1-C2-C4-C5 -72°; C2-C4-C5-C6 -56°; C4-C5-C6-C7 174°; C5-C6-C7-O8 125°; C4-C5-B9-O10 -154° | 36.1

**CC(C)N(CNc1ncn[nH]1)c1nn[nH]n1**

- 1: C1-C2-N4-C5 117°; C2-N4-C5-N6 -104°; N4-C5-N6-C7 70°; C5-N6-C7-N8 23°; C2-N4-C12-N13 168° | 0.0
- 2: C1-C2-N4-C5 -78°; C2-N4-C5-N6 -92°; N4-C5-N6-C7 -101°; C5-N6-C7-N8 -159°; C2-N4-C12-N13 180°; hydrogen bond N11-H···N13 2.01 Å | 1.7
- 3: C1-C2-N4-C5 -113°; C2-N4-C5-N6 -108°; N4-C5-N6-C7 69°; C5-N6-C7-N8 21°; C2-N4-C12-N13 -9° | 4.4
- 4: C1-C2-N4-C5 -124°; C2-N4-C5-N6 -66°; N4-C5-N6-C7 -103°; C5-N6-C7-N8 -157°; C2-N4-C12-N13 -20°; hydrogen bond N11-H···N16 2.01 Å | 7.0
- 5: C1-C2-N4-C5 -104°; C2-N4-C5-N6 -71°; N4-C5-N6-C7 -89°; C5-N6-C7-N8 -165°; C2-N4-C12-N13 -11°; hydrogen bond N11-H···N16 2.02 Å | 7.6

**COC(=O)c1ccc2ccc([N+](=O)[O-])nc2c1**

- 1: C1-O2-C3-O4 0°; O2-C3-C5-C6 180°; C10-C11-N12-O13 1° | 0.0
- 2: C1-O2-C3-O4 0°; O2-C3-C5-C6 0°; C10-C11-N12-O13 0° | 2.6

**NN(/C=N/O)c1cc(C(=O)O)[nH]n1**

- 1: H14-N1-N2-C3 -52°; N1-N2-C3-N4 -3°; C3-N4-O5-H17 180°; N1-N2-C6-C7 6°; C7-C8-C9-O10 -180° | 0.0
- 2: H14-N1-N2-C3 122°; N1-N2-C3-N4 -178°; C3-N4-O5-H17 -178°; N1-N2-C6-C7 180°; C7-C8-C9-O10 180° | 3.1
- 3: H14-N1-N2-C3 -52°; N1-N2-C3-N4 -2°; C3-N4-O5-H17 -180°; N1-N2-C6-C7 6°; C7-C8-C9-O10 0° | 4.0
- 4: H14-N1-N2-C3 -125°; N1-N2-C3-N4 -178°; C3-N4-O5-H17 -178°; N1-N2-C6-C7 180°; C7-C8-C9-O10 0° | 7.8